# Conformers (computed, gas phase, atoms numbered as in the SMILES, hydrogens last, ±0.4 kJ/mol)

## O=S(=O)(Nc1nnno1)[C@H]1CCCC[C@@H]1OC(F)(F)F

conformer: shape, energy above the lowest (kJ/mol)
1: O1-S2-N4-C5 -169°; S2-N4-C5-N6 -5°; O1-S2-C10-C11 -77°; C14-C15-O16-C17 101°; C15-O16-C17-F18 -51°; S2 on C10 equatorial; O16 on C15 equatorial, 0.00
2: O1-S2-N4-C5 52°; S2-N4-C5-N6 169°; O1-S2-C10-C11 48°; C14-C15-O16-C17 73°; C15-O16-C17-F18 162°; S2 on C10 equatorial; O16 on C15 equatorial, 6.01
3: O1-S2-N4-C5 173°; S2-N4-C5-N6 20°; O1-S2-C10-C11 -88°; C14-C15-O16-C17 131°; C15-O16-C17-F18 176°; S2 on C10 axial; O16 on C15 axial, 8.29
4: O1-S2-N4-C5 -175°; S2-N4-C5-N6 -27°; O1-S2-C10-C11 -56°; C14-C15-O16-C17 104°; C15-O16-C17-F18 61°; S2 on C10 equatorial; O16 on C15 equatorial, 14.38
5: O1-S2-N4-C5 -32°; S2-N4-C5-N6 154°; O1-S2-C10-C11 180°; C14-C15-O16-C17 70°; C15-O16-C17-F18 162°; S2 on C10 axial; O16 on C15 axial, 15.97

## C#Cc1cc[nH]c1C#C[C@H]1CCCCN1

1: C9 on C10 axial, 0.00
2: C9 on C10 equatorial, 5.18
3: C9 on C10 axial, 5.90
4: differs in other angles, 24.03
5: differs in other angles, 33.19